Conformers (computed, gas phase, atoms numbered as in the SMILES, hydrogens last, ±0.4 kJ/mol):

NC(=O)c1nc2c([nH]1)C[C@H](F)[C@H](N)[C@@H](C(=O)O)[C@H]2N:

conformer: shape, relative energy (kJ/mol)
1: H20-N1-C2-O3 179°; N1-C2-C4-N5 1°; C10-C12-N13-H27 58°; C12-C14-C15-O16 133°; C14-C15-O17-H30 7°; hydrogen bond O17-H···N13 1.79 Å, 0.00
2: H20-N1-C2-O3 178°; N1-C2-C4-N5 -1°; C10-C12-N13-H27 70°; C12-C14-C15-O16 -83°; C14-C15-O17-H30 1°; hydrogen bond N13-H···O16 2.25 Å; hydrogen bond O17-H···N19 1.78 Å, 7.96
3: H20-N1-C2-O3 1°; N1-C2-C4-N5 1°; C10-C12-N13-H27 61°; C12-C14-C15-O16 111°; C14-C15-O17-H30 178°, 9.81
4: H20-N1-C2-O3 179°; N1-C2-C4-N5 0°; C10-C12-N13-H27 56°; C12-C14-C15-O16 31°; C14-C15-O17-H30 -177°, 13.38
5: H20-N1-C2-O3 2°; N1-C2-C4-N5 0°; C10-C12-N13-H27 170°; C12-C14-C15-O16 -99°; C14-C15-O17-H30 11°; hydrogen bond O17-H···N19 1.78 Å, 14.00

NC(=O)c1nc2c([nH]1)C[C@H](F)[C@H](N)[C@@H](C(=O)O)[C@@H]2N:

1: H20-N1-C2-O3 180°; N1-C2-C4-N5 0°; C10-C12-N13-H27 170°; C12-C14-C15-O16 52°; C14-C15-O17-H30 -177°, 0.00
2: H20-N1-C2-O3 2°; N1-C2-C4-N5 1°; C10-C12-N13-H27 51°; C12-C14-C15-O16 70°; C14-C15-O17-H30 179°; hydrogen bond N19-H···N5 2.25 Å, 1.48
3: H20-N1-C2-O3 179°; N1-C2-C4-N5 -1°; C10-C12-N13-H27 -70°; C12-C14-C15-O16 -119°; C14-C15-O17-H30 176°, 2.01
4: H20-N1-C2-O3 -1°; N1-C2-C4-N5 0°; C10-C12-N13-H27 -92°; C12-C14-C15-O16 -4°; C14-C15-O17-H30 -6°; hydrogen bond O17-H···N19 1.76 Å, 4.58
5: H20-N1-C2-O3 0°; N1-C2-C4-N5 1°; C10-C12-N13-H27 52°; C12-C14-C15-O16 -127°; C14-C15-O17-H30 177°, 6.41

NC(=O)c1ncc(F)c([C@H](O)[C@@H]2COSC2)n1:

1: H18-N1-C2-O3 2°; N1-C2-C4-N5 -1°; C7-C9-C10-O11 -153°; C9-C10-O11-H22 -22°; C9-C10-C12-C13 49°; hydrogen bond O11-H···N17 2.02 Å, 0.00
2: H18-N1-C2-O3 180°; N1-C2-C4-N5 -1°; C7-C9-C10-O11 -167°; C9-C10-O11-H22 -12°; C9-C10-C12-C13 -179°; hydrogen bond O11-H···N17 2.00 Å, 5.01
3: H18-N1-C2-O3 0°; N1-C2-C4-N5 1°; C7-C9-C10-O11 -138°; C9-C10-O11-H22 -41°; C9-C10-C12-C13 -65°; hydrogen bond O11-H···N17 2.19 Å, 6.92
4: H18-N1-C2-O3 -179°; N1-C2-C4-N5 -1°; C7-C9-C10-O11 -62°; C9-C10-O11-H22 -164°; C9-C10-C12-C13 -171°; hydrogen bond O11-H···O14 2.07 Å, 11.78
5: H18-N1-C2-O3 -3°; N1-C2-C4-N5 -174°; C7-C9-C10-O11 -152°; C9-C10-O11-H22 -16°; C9-C10-C12-C13 51°; hydrogen bond O11-H···N17 2.04 Å, 13.40

NC(=O)c1ncc(/N=N/[C@H]2C[C@H]2C(=O)c2ccccc2)[nH]1:

1: H22-N1-C2-O3 179°; N1-C2-C4-N5 0°; C6-C7-N8-N9 178°; N8-N9-C10-C11 149°; C11-C12-C13-O14 -19°, 0.00
2: H22-N1-C2-O3 -179°; N1-C2-C4-N5 0°; C6-C7-N8-N9 -1°; N8-N9-C10-C11 151°; C11-C12-C13-O14 -21°, 9.45
3: H22-N1-C2-O3 180°; N1-C2-C4-N5 1°; C6-C7-N8-N9 -1°; N8-N9-C10-C11 150°; C11-C12-C13-O14 -20°, 9.54
4: H22-N1-C2-O3 179°; N1-C2-C4-N5 1°; C6-C7-N8-N9 -178°; N8-N9-C10-C11 5°; C11-C12-C13-O14 -17°, 12.03

NC(=O)c1ncc2c(n1)CC[C@H](OC(F)(F)F)N2:

1: H19-N1-C2-O3 0°; N1-C2-C4-N5 0°; C11-C12-O13-C14 151°; C12-O13-C14-F15 54°, 0.00
2: H19-N1-C2-O3 -1°; N1-C2-C4-N5 -179°; C11-C12-O13-C14 151°; C12-O13-C14-F15 -66°, 1.53

NC(=O)c1nccc(COC2CCCCC2)n1:

1: H18-N1-C2-O3 -2°; N1-C2-C4-N5 -3°; C7-C8-C9-O10 -2°; C8-C9-O10-C11 168°; C9-O10-C11-C12 -169°; O10 on C11 equatorial, 0.00
2: H18-N1-C2-O3 180°; N1-C2-C4-N5 0°; C7-C8-C9-O10 1°; C8-C9-O10-C11 177°; C9-O10-C11-C12 -163°; O10 on C11 equatorial, 0.13
3: H18-N1-C2-O3 -180°; N1-C2-C4-N5 -1°; C7-C8-C9-O10 -15°; C8-C9-O10-C11 -81°; C9-O10-C11-C12 -81°; O10 on C11 equatorial, 1.96
4: H18-N1-C2-O3 0°; N1-C2-C4-N5 0°; C7-C8-C9-O10 19°; C8-C9-O10-C11 100°; C9-O10-C11-C12 -65°; O10 on C11 equatorial, 3.38